**Electron affinities of radicals, calculated (isolated molecules, 298.15 K, ±2 kJ/mol)**

radical	anion	electron affinity (kJ/mol)
[C]#CCCSCC1CC1	[C-]#CCCSCC1CC1	309.7
CC(C)C1=CC(C(C)(C)C)=N[N]1	CC(C)c1cc(C(C)(C)C)n[n-]1	265.2
[CH2]C(=O)CC(=O)N(C)COC(C)=O	[CH2-]C(=O)CC(=O)N(C)COC(C)=O	229.4
CC(=O)[CH]C(=O)N(C)COC(C)=O	CC(=O)[CH-]C(=O)N(C)COC(C)=O	279.5
[CH2]C(=O)OCN(C)C(=O)CC(C)=O	[CH2-]C(=O)OCN(C)C(=O)CC(C)=O	239.4
Cc1ccc(C=CC([O])=O)cc1	Cc1ccc(C=CC(=O)[O-])cc1	335.8
CC(C)OC(=O)[CH]C(C)(C)C	CC(C)OC(=O)[CH-]C(C)(C)C	165.4
[O]C(=O)C1CC1B(O)O	O=C([O-])C1CC1B(O)O	392.3
O=C(O)[C]1CC1B(O)O	O=C(O)[C-]1CC1B(O)O	197.7
[O]B(O)C1CC1C(=O)O	O=C(O)C1CC1B([O-])O	321.4